## Vibrations, calculated (gas phase, harmonic)

### OCC[C@H](O)[C@H](O)CC1CCC1, C9H18O3

Harmonic vibrations (cm^-1): 34, 57, 68, 106, 112, 158, 171, 207, 244, 282, 300, 305, 356, 412, 423, 457, 493, 516, 531, 616, 703, 775, 804, 851, 866, 888, 915, 936, 947, 957, 972, 989, 1023, 1073, 1082, 1107, 1126, 1130, 1144, 1165, 1197, 1211, 1218, 1245, 1254, 1256, 1260, 1266, 1279, 1288, 1311, 1319, 1339, 1354, 1389, 1405, 1413, 1432, 1446, 1467, 1470, 1481, 1486, 1491, 1517, 1529, 2982, 3016, 3018, 3026, 3038, 3041, 3048, 3058, 3063, 3063, 3073, 3101, 3106, 3121, 3136, 3783, 3788, 3863
Zero-point energy: 705.5 kJ/mol
Entropy at 298.15 K (vibrations below 60 cm^-1 counted as 60): 479.6 J/(mol K)
Rotational constants (GHz): 2.245, 0.378, 0.354

### OCC[C@H](O)[C@H](O)C[C@@H]1CO1, C7H14O4

Harmonic vibrations (cm^-1): 46, 69, 77, 120, 168, 176, 195, 256, 294, 330, 349, 361, 394, 465, 481, 496, 548, 617, 663, 790, 810, 867, 879, 935, 952, 972, 981, 1066, 1086, 1089, 1106, 1116, 1126, 1160, 1164, 1181, 1218, 1223, 1237, 1278, 1294, 1309, 1338, 1350, 1375, 1395, 1415, 1435, 1436, 1462, 1463, 1473, 1482, 1522, 1536, 2996, 3023, 3039, 3061, 3073, 3090, 3094, 3096, 3114, 3126, 3211, 3762, 3773, 3818
Zero-point energy: 567.6 kJ/mol
Entropy at 298.15 K (vibrations below 60 cm^-1 counted as 60): 451.1 J/(mol K)
Rotational constants (GHz): 1.536, 0.695, 0.541

### OCC[C@H](O)[C@@H](O)C[C@H]1CO1, C7H14O4

Harmonic vibrations (cm^-1): 38, 64, 73, 120, 130, 184, 219, 252, 323, 346, 387, 413, 440, 456, 480, 491, 581, 594, 680, 769, 802, 858, 894, 916, 944, 975, 989, 1040, 1072, 1091, 1104, 1126, 1141, 1162, 1168, 1185, 1213, 1241, 1277, 1285, 1297, 1313, 1325, 1361, 1366, 1406, 1419, 1429, 1448, 1455, 1456, 1480, 1483, 1515, 1533, 3000, 3027, 3049, 3057, 3062, 3081, 3101, 3113, 3119, 3144, 3218, 3744, 3776, 3824
Zero-point energy: 569.0 kJ/mol
Entropy at 298.15 K (vibrations below 60 cm^-1 counted as 60): 449.9 J/(mol K)
Rotational constants (GHz): 1.782, 0.618, 0.550

### OCC[C@H](O)[C@@H](O)C[C@@H]1CO1, C7H14O4

Harmonic vibrations (cm^-1): 40, 68, 83, 110, 162, 171, 217, 246, 284, 332, 346, 364, 431, 458, 473, 488, 532, 551, 666, 772, 850, 863, 902, 934, 940, 963, 974, 1066, 1081, 1098, 1107, 1116, 1149, 1159, 1162, 1187, 1208, 1244, 1256, 1269, 1289, 1308, 1318, 1347, 1358, 1373, 1405, 1441, 1451, 1459, 1465, 1474, 1480, 1531, 1536, 2990, 3016, 3023, 3047, 3052, 3072, 3099, 3110, 3111, 3157, 3205, 3766, 3792, 3863
Zero-point energy: 567.4 kJ/mol
Entropy at 298.15 K (vibrations below 60 cm^-1 counted as 60): 451.5 J/(mol K)
Rotational constants (GHz): 1.483, 0.746, 0.554

### OCC[C@H](O)[C@H](O)Cc1ccco1, C9H14O4

Harmonic vibrations (cm^-1): 34, 50, 65, 80, 137, 152, 209, 242, 271, 297, 305, 358, 410, 415, 429, 495, 533, 577, 610, 620, 641, 736, 758, 824, 854, 879, 887, 901, 905, 947, 948, 965, 1028, 1068, 1078, 1094, 1112, 1114, 1143, 1165, 1177, 1212, 1239, 1262, 1271, 1286, 1296, 1340, 1367, 1376, 1390, 1398, 1416, 1422, 1435, 1466, 1472, 1486, 1516, 1554, 1650, 2960, 3025, 3042, 3054, 3064, 3094, 3105, 3135, 3260, 3271, 3293, 3741, 3794, 3840
Zero-point energy: 598.4 kJ/mol
Entropy at 298.15 K (vibrations below 60 cm^-1 counted as 60): 475.0 J/(mol K)
Rotational constants (GHz): 1.324, 0.458, 0.416

### OCC[C@H](O)[C@H](O)S, C4H10O3S

Harmonic vibrations (cm^-1): 84, 102, 208, 236, 242, 271, 306, 347, 364, 410, 435, 457, 498, 669, 715, 750, 815, 883, 936, 978, 998, 1043, 1106, 1112, 1152, 1209, 1246, 1271, 1289, 1316, 1332, 1392, 1404, 1434, 1454, 1474, 1483, 1529, 2707, 3039, 3053, 3068, 3086, 3088, 3104, 3644, 3773, 3850
Zero-point energy: 391.0 kJ/mol
Entropy at 298.15 K (vibrations below 60 cm^-1 counted as 60): 389.8 J/(mol K)
Rotational constants (GHz): 1.962, 1.406, 1.147